Computed geometry (isolated molecules, Å, at the energy minimum)

30
C11H15NS3
S 0.2534 -4.0628 3.3015
C -0.9547 -1.2029 -0.4368
S -2.2526 0.0763 -0.4576
H 2.7094 -2.2170 1.7426
H 1.1939 -1.0655 -0.3192
H -1.4269 -2.2989 2.9973
C -1.4863 2.7176 -0.9976
C 0.4290 2.1402 -2.7863
C 0.5688 -1.8289 2.1899
H 1.0293 2.9343 -2.3358
H 0.7200 2.0538 -3.8320
H -1.0960 1.7287 0.8206
C 0.3044 0.8895 -0.5653
S -1.3053 2.6325 -2.7860
C -0.3997 -2.5722 2.8150
H 1.0582 1.5210 -0.0818
H -0.0060 0.0715 -2.5434
H -0.5200 -0.0205 1.9769
C -1.0820 1.4590 -0.2377
C 0.3235 -0.5143 0.0496
C 1.7807 -2.5717 2.1705
H 1.6611 0.4933 -2.1641
N 1.7635 -3.7691 2.7221
C 0.3913 -0.4716 1.5826
H -0.8851 3.5520 -0.6277
H -2.5311 2.9567 -0.8024
H -0.8332 -1.6089 -1.4388
H 1.2252 0.1695 1.8776
H -1.2554 -2.0116 0.2260
C 0.6228 0.8199 -2.0595

Structure: c1nscc1C[C@H]1CS[C@@H]2CSCC[C@H]12

29
C13H12N2O2
N 0.1359 -0.0966 0.3875
H -2.9214 -0.8486 2.7371
C 1.3273 3.7928 -4.1267
H -3.1509 -2.8143 4.2242
C -0.9049 -0.2688 1.1074
H 0.3911 4.3150 -3.9929
O -0.0065 1.0935 -0.3448
C 1.7450 2.8305 -3.0539
H 0.2948 1.8443 -4.4062
H 2.8035 2.7434 -2.8587
C 1.2696 2.3091 -4.3764
H 1.9992 1.8764 -5.0423
C 0.0087 -2.4083 2.0209
H 1.0680 3.4264 -1.0972
N -1.4982 -5.7139 5.1993
H 0.8841 -2.2841 1.4004
C 0.8630 2.6624 -1.8515
O 1.9798 0.5805 -1.3328
C -1.0037 -1.4427 1.9759
H 2.0957 4.3614 -4.6267
H -1.7262 0.4434 1.0889
C -2.2728 -2.6939 3.6075
C -0.1182 -3.5063 2.8513
C -1.2608 -3.6514 3.6468
C -2.1388 -1.5944 2.7717
H -0.1889 2.7695 -2.1198
C 1.0602 1.3236 -1.1873
H 0.6572 -4.2569 2.8925
C -1.3919 -4.7923 4.5059

Structure: N#Cc1ccc(/C=N/OC(=O)CC2CC2)cc1